## Computed geometry of CC(=O)N[C@@H]1CC[C@@H](F)CC1, C8H14FNO (gas phase, Å, at the energy minimum)

25
CC(=O)N[C@@H]1CC[C@@H](F)CC1
C 0.86 -3.82 -0.10
C 1.09 -2.35 0.17
O 2.01 -1.96 0.87
N 0.22 -1.49 -0.42
C 0.29 -0.06 -0.19
C -0.29 0.33 1.16
C -0.22 1.84 1.37
C -0.94 2.55 0.25
F -0.83 3.93 0.43
C -0.38 2.18 -1.10
C -0.43 0.67 -1.32
H 0.12 -3.99 -0.88
H 0.53 -4.29 0.82
H 1.80 -4.27 -0.39
H -0.55 -1.87 -0.94
H 1.35 0.21 -0.20
H 0.25 -0.20 1.95
H -1.34 -0.00 1.20
H -0.65 2.12 2.33
H 0.83 2.16 1.37
H -2.01 2.32 0.29
H -0.93 2.70 -1.88
H 0.66 2.53 -1.15
H -1.47 0.34 -1.35
H 0.02 0.41 -2.28

Rotational constants (GHz): 3.022, 0.500, 0.461